Bond dissociation enthalpies (computed, gas phase, 298.15 K, machine-learned potential, ±0.4 kcal/mol):

**FC(F)c1ccn[nH]1**

bond: radicals formed | bond dissociation enthalpy (kcal/mol)
C-H: F[C](F)c1ccn[nH]1 + hydrogen atom, [H] | 95.5
C-F: fluorine atom, [F] + F[CH]c1ccn[nH]1 | 107.6
N-H: FC(F)C1=CC=N[N]1 + hydrogen atom, [H] | 111.1
C-C: F[CH]F + [c]1ccn[nH]1 | 111.6
C-H: FC(F)c1c[c]n[nH]1 + hydrogen atom, [H] | 118.0
C-H: FC(F)c1[c]cn[nH]1 + hydrogen atom, [H] | 120.9

**Fc1cc(Br)[nH]n1**

C-Br: Fc1c[c][nH]n1 + bromine atom, [Br] | 85.6
N-H: FC1=N[N]C(Br)=C1 + hydrogen atom, [H] | 102.5
C-H: Fc1[c]c(Br)[nH]n1 + hydrogen atom, [H] | 123.3
C-F: fluorine atom, [F] + Brc1c[c]n[nH]1 | 129.0